# Bond dissociation enthalpies (computed, isolated molecules, 298.15 K, ±2 kJ/mol)

## COC1CC(CC(=O)c2cnc(F)cc2CCO)C(CC2CC2)C1

bond	radicals formed	bond dissociation enthalpy (kJ/mol)
C-O	methyl radical ([CH3]) + [O]C1CC(CC(=O)c2cnc(F)cc2CCO)C(CC2CC2)C1	359
C-O	methoxy radical (C[O]) + O=C(CC1C[CH]CC1CC1CC1)c1cnc(F)cc1CCO	360
C-C	COC1C[CH]C(CC2CC2)C1 + [CH2]C(=O)c1cnc(F)cc1CCO	352
C-C	[CH2]C1CC(OC)CC1CC1CC1 + O=[C]c1cnc(F)cc1CCO	354
C-C	COC1CC(C[C]=O)C(CC2CC2)C1 + OCCc1[c]cnc(F)c1	414
C-F	COC1CC(CC(=O)c2cn[c]cc2CCO)C(CC2CC2)C1 + fluorine atom ([F])	536
C-C	COC1CC(CC(=O)c2[c]cc(F)nc2)C(CC2CC2)C1 + [CH2]CO	435
C-C	[CH2]c1cc(F)ncc1C(=O)CC1CC(OC)CC1CC1CC1 + [CH2]O	330
C-O	[CH2]Cc1cc(F)ncc1C(=O)CC1CC(OC)CC1CC1CC1 + hydroxyl radical ([OH])	401
C-C	COC1C[CH]C(CC(=O)c2cnc(F)cc2CCO)C1 + [CH2]C1CC1	362
C-C	[CH2]C1CC(OC)CC1CC(=O)c1cnc(F)cc1CCO + [CH]1CC1	416
C-H	[CH2]OC1CC(CC(=O)c2cnc(F)cc2CCO)C(CC2CC2)C1 + hydrogen atom ([H])	406
C-H	CO[C]1CC(CC(=O)c2cnc(F)cc2CCO)C(CC2CC2)C1 + hydrogen atom ([H])	404
C-H	COC1[CH]C(CC(=O)c2cnc(F)cc2CCO)C(CC2CC2)C1 + hydrogen atom ([H])	416
C-H	COC1C[C](CC(=O)c2cnc(F)cc2CCO)C(CC2CC2)C1 + hydrogen atom ([H])	408
C-H	COC1CC([CH]C(=O)c2cnc(F)cc2CCO)C(CC2CC2)C1 + hydrogen atom ([H])	399
C-H	COC1CC(CC(=O)c2[c]nc(F)cc2CCO)C(CC2CC2)C1 + hydrogen atom ([H])	454
C-H	COC1CC(CC(=O)c2cnc(F)[c]c2CCO)C(CC2CC2)C1 + hydrogen atom ([H])	491
C-H	COC1CC(CC(=O)c2cnc(F)cc2[CH]CO)C(CC2CC2)C1 + hydrogen atom ([H])	396
C-H	COC1CC(CC(=O)c2cnc(F)cc2C[CH]O)C(CC2CC2)C1 + hydrogen atom ([H])	410
O-H	COC1CC(CC(=O)c2cnc(F)cc2CC[O])C(CC2CC2)C1 + hydrogen atom ([H])	446
C-H	COC1C[C](CC2CC2)C(CC(=O)c2cnc(F)cc2CCO)C1 + hydrogen atom ([H])	404
C-H	COC1CC([CH]C2CC2)C(CC(=O)c2cnc(F)cc2CCO)C1 + hydrogen atom ([H])	408
C-H	COC1CC(C[C]2CC2)C(CC(=O)c2cnc(F)cc2CCO)C1 + hydrogen atom ([H])	451
C-H	COC1CC(CC(=O)c2cnc(F)cc2CCO)C(CC2[CH]C2)C1 + hydrogen atom ([H])	463
C-H	COC1[CH]C(CC2CC2)C(CC(=O)c2cnc(F)cc2CCO)C1 + hydrogen atom ([H])	421

## COC1CC(CN)CCC(CO)(OC)C1

bond	radicals formed	bond dissociation enthalpy (kJ/mol)
C-O	methyl radical ([CH3]) + COC1(CO)CCC(CN)CC([O])C1	355
C-O	methoxy radical (C[O]) + COC1(CO)C[CH]CC(CN)CC1	352
C-C	COC1C[CH]CCC(CO)(OC)C1 + [CH2]N	332
C-N	[CH2]C1CCC(CO)(OC)CC(OC)C1 + amino radical ([NH2])	360
C-C	CO[C]1CCC(CN)CC(OC)C1 + [CH2]O	343
C-O	[CH2]C1(OC)CCC(CN)CC(OC)C1 + hydroxyl radical ([OH])	404
C-O	COC1C[C](CO)CCC(CN)C1 + methoxy radical (C[O])	355
C-O	COC1CC(CN)CCC([O])(CO)C1 + methyl radical ([CH3])	347
C-H	[CH2]OC1CC(CN)CCC(CO)(OC)C1 + hydrogen atom ([H])	405
C-H	CO[C]1CC(CN)CCC(CO)(OC)C1 + hydrogen atom ([H])	393
C-H	COC1[CH]C(CN)CCC(CO)(OC)C1 + hydrogen atom ([H])	405
C-H	COC1C[C](CN)CCC(CO)(OC)C1 + hydrogen atom ([H])	405
C-H	COC1CC([CH]N)CCC(CO)(OC)C1 + hydrogen atom ([H])	395
N-H	COC1CC(C[NH])CCC(CO)(OC)C1 + hydrogen atom ([H])	416
C-H	COC1CC(CN)[CH]CC(CO)(OC)C1 + hydrogen atom ([H])	408
C-H	COC1CC(CN)C[CH]C(CO)(OC)C1 + hydrogen atom ([H])	406
C-H	COC1CC(CN)CCC([CH]O)(OC)C1 + hydrogen atom ([H])	393
O-H	COC1CC(CN)CCC(C[O])(OC)C1 + hydrogen atom ([H])	442
C-H	[CH2]OC1(CO)CCC(CN)CC(OC)C1 + hydrogen atom ([H])	402
C-H	COC1[CH]C(CO)(OC)CCC(CN)C1 + hydrogen atom ([H])	414

## COC1CC(N)CCN1

bond	radicals formed	bond dissociation enthalpy (kJ/mol)
C-O	methyl radical ([CH3]) + NC1CCNC([O])C1	349
C-O	methoxy radical (C[O]) + NC1C[CH]NCC1	353
C-N	COC1C[CH]CCN1 + amino radical ([NH2])	365
C-H	[CH2]OC1CC(N)CCN1 + hydrogen atom ([H])	401
C-H	CO[C]1CC(N)CCN1 + hydrogen atom ([H])	392
C-H	COC1[CH]C(N)CCN1 + hydrogen atom ([H])	425
C-H	COC1C[C](N)CCN1 + hydrogen atom ([H])	384
N-H	COC1CC([NH])CCN1 + hydrogen atom ([H])	419
C-H	COC1CC(N)[CH]CN1 + hydrogen atom ([H])	421
C-H	COC1CC(N)C[CH]N1 + hydrogen atom ([H])	392
N-H	COC1CC(N)CC[N]1 + hydrogen atom ([H])	403

## COC1CC(NN)CO1

bond	radicals formed	bond dissociation enthalpy (kJ/mol)
C-O	methyl radical ([CH3]) + NNC1COC([O])C1	351
C-O	methoxy radical (C[O]) + NNC1C[CH]OC1	380
C-N	COC1C[CH]CO1 + [NH]N	280
N-N	COC1CC([NH])CO1 + amino radical ([NH2])	273
C-H	[CH2]OC1CC(NN)CO1 + hydrogen atom ([H])	407
C-H	CO[C]1CC(NN)CO1 + hydrogen atom ([H])	406
C-H	COC1[CH]C(NN)CO1 + hydrogen atom ([H])	422
C-H	COC1C[C](NN)CO1 + hydrogen atom ([H])	392
N-H	COC1CC([N]N)CO1 + hydrogen atom ([H])	333
N-H	COC1CC(N[NH])CO1 + hydrogen atom ([H])	336
C-H	COC1CC(NN)[CH]O1 + hydrogen atom ([H])	396